Distorted molecules: calculated positions (Å) and forces (eV/Å, ±0.009); atoms in the order of the SMILES, hydrogens last

COC(CCF)(OC)Oc1ccccc1

Energy above the relaxed shape: 4.634 eV

atom,x (Å),y (Å),z (Å),Fx (eV/Å),Fy (eV/Å),Fz (eV/Å)
C1,1.205,-1.903,-1.965,4.202,-6.472,0.966
O2,0.161,-1.166,-2.061,-4.748,4.357,-1.497
C3,-0.064,-0.122,-1.141,-1.873,-2.691,0.533
C4,0.981,0.826,-0.954,6.234,-1.259,-4.901
C5,1.477,1.485,-2.362,-4.002,-3.665,2.160
F6,2.349,0.632,-2.964,0.510,0.315,-0.244
O7,-1.295,0.485,-1.391,1.884,1.064,-0.624
C8,-2.411,-0.301,-1.611,-0.311,-2.672,-1.620
O9,-0.100,-0.842,0.008,-1.593,-2.090,4.884
C10,-0.399,-0.331,1.380,5.895,-5.530,-5.703
C11,-1.124,0.662,1.534,-4.974,8.894,4.436
C12,-1.096,1.373,2.869,0.723,-3.002,0.766
C13,-0.361,0.781,3.966,-1.171,-1.157,-7.978
C14,0.386,-0.403,3.513,1.234,2.344,8.649
C15,0.489,-0.876,2.316,-1.818,-0.780,-2.558
H16,1.133,-2.680,-2.848,0.642,1.685,1.370
H17,1.141,-2.687,-1.017,0.419,2.003,-1.816
H18,2.185,-1.353,-1.947,-0.818,-0.774,-0.104
H19,0.706,1.444,-0.255,-1.681,4.101,3.333
H20,1.948,0.370,-0.474,-1.857,0.242,-1.071
H21,1.863,2.367,-2.056,1.625,2.966,-0.119
H22,0.515,1.496,-2.914,0.984,0.646,-0.291
H23,-3.205,0.425,-1.780,-0.199,-0.482,0.193
H24,-2.298,-1.009,-2.538,-0.136,1.594,1.319
H25,-2.589,-1.043,-0.804,-0.142,0.851,-0.027
H26,-1.739,1.228,0.855,0.188,-0.629,-0.656
H27,-1.778,2.193,3.032,0.129,0.225,-0.119
H28,-0.408,1.222,4.867,0.300,0.919,3.144
H29,0.986,-0.805,4.428,-0.842,0.125,-2.052
H30,0.931,-1.787,2.083,1.196,-1.129,-0.372

Fc1ccc(C(=S)CCc2ccccc2)cc1

Energy above the relaxed shape: 0.608 eV

atom,x (Å),y (Å),z (Å),Fx (eV/Å),Fy (eV/Å),Fz (eV/Å)
F1,-1.197,5.082,0.152,-0.128,1.882,-0.475
C2,-1.006,3.844,0.496,-0.666,-1.370,-0.002
C3,0.195,3.485,1.077,0.826,-0.149,0.428
C4,0.374,2.154,1.435,-0.178,-0.432,0.326
C5,-0.647,1.186,1.236,2.021,-0.432,0.844
C6,-0.421,-0.258,1.663,-2.434,1.071,-0.389
S7,-1.749,-1.238,1.904,1.241,0.538,-0.110
C8,0.964,-0.727,1.781,0.785,0.655,-0.814
C9,1.713,-0.691,0.415,-0.250,0.334,0.046
C10,0.979,-1.457,-0.654,0.551,1.551,0.789
C11,0.999,-2.813,-0.665,-0.558,-3.160,-1.111
C12,0.292,-3.575,-1.670,0.758,3.783,1.401
C13,-0.433,-2.854,-2.617,-0.218,-1.075,-0.329
C14,-0.452,-1.468,-2.592,0.104,1.307,-0.082
C15,0.274,-0.744,-1.598,-1.453,-2.589,-1.950
C16,-1.798,1.615,0.641,-2.844,-0.595,-1.071
C17,-2.043,2.938,0.250,2.566,-0.929,1.188
H18,1.000,4.218,1.276,-0.794,-0.427,-0.262
H19,1.290,1.865,1.951,-0.186,0.129,-0.263
H20,0.930,-1.721,2.121,0.116,-1.253,0.536
H21,1.524,-0.123,2.492,0.018,0.045,0.155
H22,2.689,-1.136,0.562,0.278,-0.005,0.116
H23,1.852,0.348,0.071,-0.016,-0.414,0.264
H24,1.578,-3.395,0.067,-0.262,0.497,-0.224
H25,0.343,-4.602,-1.627,-0.027,-2.045,-0.149
H26,-0.983,-3.417,-3.386,0.255,0.485,0.361
H27,-1.019,-0.926,-3.390,0.584,-0.460,0.922
H28,0.239,0.293,-1.632,0.096,1.724,0.181
H29,-2.610,0.857,0.450,1.012,0.855,0.264
H30,-2.923,3.220,-0.232,-1.198,0.478,-0.587

OCC/C=C/C=C\Cc1ccccc1

Energy above the relaxed shape: 0.460 eV

atom,x (Å),y (Å),z (Å),Fx (eV/Å),Fy (eV/Å),Fz (eV/Å)
O1,5.184,-2.098,-0.117,-0.214,-0.194,-0.023
C2,4.875,-0.753,0.167,-0.423,0.635,-2.543
C3,3.597,-0.408,-0.652,1.179,-1.081,-1.111
C4,2.415,-1.242,-0.237,0.884,0.833,-0.055
C5,1.332,-0.679,0.289,-1.549,-0.502,0.216
C6,0.163,-1.478,0.711,1.469,-0.535,-0.292
C7,-0.980,-1.049,1.209,-0.754,1.598,0.199
C8,-1.335,0.415,1.381,-2.156,-1.081,0.692
C9,-2.406,0.852,0.376,-0.831,0.825,1.617
C10,-3.629,1.440,0.802,0.545,-0.682,0.617
C11,-4.596,1.858,-0.115,0.780,-0.185,2.196
C12,-4.286,1.738,-1.426,-2.469,0.651,-2.992
C13,-3.134,1.185,-1.891,1.520,-0.637,-0.948
C14,-2.193,0.748,-0.966,0.875,-0.329,-1.109
H15,5.961,-2.320,0.379,0.427,-0.281,0.233
H16,4.663,-0.587,1.185,-0.009,0.177,1.411
H17,5.688,-0.092,-0.210,-0.387,-0.263,0.511
H18,3.857,-0.624,-1.747,-0.347,0.321,1.385
H19,3.429,0.658,-0.556,-0.317,0.137,0.038
H20,2.505,-2.312,-0.323,-0.006,-0.168,-0.030
H21,1.236,0.394,0.343,0.196,0.171,0.047
H22,0.299,-2.549,0.635,0.050,-0.109,-0.117
H23,-1.773,-1.725,1.466,-0.104,-0.386,0.051
H24,-0.494,1.035,1.319,1.252,0.881,-0.231
H25,-1.755,0.559,2.407,0.280,-0.088,-0.690
H26,-3.816,1.481,1.882,-0.007,0.143,-0.455
H27,-5.527,2.253,0.257,-0.094,0.081,-0.219
H28,-5.056,2.024,-2.183,0.702,-0.100,0.696
H29,-2.916,1.066,-2.979,-0.383,0.222,1.077
H30,-1.250,0.319,-1.290,-0.105,-0.049,-0.172

CCC=C=CCCl

Energy above the relaxed shape: 0.854 eV

atom,x (Å),y (Å),z (Å),Fx (eV/Å),Fy (eV/Å),Fz (eV/Å)
C1,-1.228,-2.208,-0.153,-2.889,-4.188,-1.321
C2,0.084,-1.802,0.076,5.223,3.123,-0.920
C3,0.425,-0.589,-0.790,0.499,1.740,-2.228
C4,0.785,0.638,-0.422,-0.492,-3.114,-0.131
C5,1.154,1.759,0.088,-1.073,1.163,0.618
C6,0.116,2.767,0.490,-1.034,0.555,-1.524
Cl7,0.111,3.122,2.216,0.220,0.083,0.536
H8,-1.387,-2.537,-1.207,-0.041,0.829,0.484
H9,-1.964,-1.528,0.169,-0.894,0.791,0.219
H10,-1.365,-3.178,0.345,-0.438,0.303,0.331
H11,0.892,-2.447,-0.268,-0.422,-0.917,0.273
H12,0.355,-1.506,1.069,-0.253,-0.088,0.791
H13,0.440,-0.703,-1.947,-0.412,-0.166,2.002
H14,2.169,2.025,0.220,0.892,0.146,0.213
H15,-0.939,2.435,0.250,1.409,0.241,0.098
H16,0.319,3.717,-0.053,-0.293,-0.499,0.559

NC(=O)[C@@H](O)/C=C/C(F)F

Energy above the relaxed shape: 0.204 eV

atom,x (Å),y (Å),z (Å),Fx (eV/Å),Fy (eV/Å),Fz (eV/Å)
N1,1.642,-1.494,0.470,-0.022,-0.039,-0.016
C2,1.883,-0.201,0.762,0.073,-0.125,0.010
O3,2.995,0.261,0.940,-0.012,-0.166,-0.028
C4,0.651,0.704,0.923,0.806,0.445,0.125
O5,1.166,2.015,1.095,-5.675,0.065,-0.579
C6,-0.261,0.601,-0.259,0.097,0.260,0.030
C7,-1.445,-0.005,-0.229,-0.027,-0.019,0.050
C8,-2.289,-0.142,-1.444,0.021,-0.039,-0.005
F9,-2.408,-1.461,-1.776,-0.001,0.016,0.004
F10,-3.546,0.308,-1.201,0.019,0.002,0.010
H11,2.424,-2.109,0.337,-0.004,-0.004,-0.006
H12,0.726,-1.796,0.194,0.018,-0.004,-0.002
H13,0.120,0.357,1.817,0.030,0.168,0.010
H14,2.052,1.958,1.181,4.686,-0.578,0.431
H15,0.108,1.046,-1.177,-0.004,-0.004,-0.015
H16,-1.848,-0.434,0.682,0.000,0.016,-0.013
H17,-1.892,0.389,-2.307,-0.007,0.005,-0.005

C=C(CO/C=C\Cl)C(=O)O

Energy above the relaxed shape: 0.766 eV

atom,x (Å),y (Å),z (Å),Fx (eV/Å),Fy (eV/Å),Fz (eV/Å)
C1,1.346,0.787,0.039,-1.875,-1.547,-0.898
C2,0.494,0.165,-0.891,1.369,-0.347,4.315
C3,-0.400,-1.077,-0.522,1.520,3.044,-0.710
O4,-0.283,-1.290,0.822,-1.367,-0.009,2.459
C5,-1.178,-0.567,1.612,1.500,-0.373,0.405
C6,-0.935,-0.350,2.916,-1.782,0.678,-1.478
Cl7,0.414,-0.818,3.710,2.214,-0.954,1.105
C8,0.439,0.559,-2.242,-1.800,-0.185,-2.809
O9,-0.293,-0.004,-3.066,1.075,0.620,0.882
O10,1.163,1.627,-2.538,0.351,1.294,-2.996
H11,1.429,0.447,1.102,-0.261,0.235,-1.224
H12,1.914,1.652,-0.262,0.106,-0.047,-0.085
H13,-1.403,-0.849,-0.832,-0.567,-0.247,-0.288
H14,0.037,-1.877,-1.046,0.036,-1.282,-0.584
H15,-2.036,-0.097,1.178,-0.329,-0.145,-0.556
H16,-1.601,0.226,3.532,-0.388,0.029,-0.262
H17,1.033,1.838,-3.544,0.199,-0.769,2.725